Calculated effects of one substituent (gas phase, 298.15 K, ±2 kJ/mol)

**Bond dissociation enthalpy**

substituent,molecule,product,bond dissociation enthalpy (kJ/mol)
phenoxy,C=CC(O)CC(=O)COc1ccccc1,C=CC(O)C[C]=O + [CH2]Oc1ccccc1,335
bromo,C=CC(O)CC(=O)CBr,C=CC(O)C[C]=O + [CH2]Br,343
fluoro,C=CC(O)CC(=O)CF,C=CC(O)C[C]=O + [CH2]F,348
H,C=CC(O)CC(C)=O,C=CC(O)C[C]=O + [CH3],359
benzyl,C=CC(O)CC(=O)CCc1ccccc1,C=CC(O)C[C]=O + [CH2]Cc1ccccc1,361

substituent,molecule,product,bond dissociation enthalpy (kJ/mol)
isopropyl,CC(C)C1CCNCC1,CC(C)C1[CH]CNCC1 + [H],418
acetyl,CC(=O)C1CCNCC1,CC(=O)C1[CH]CNCC1 + [H],418
methyl,CC1CCNCC1,CC1[CH]CNCC1 + [H],420
trifluoromethyl,FC(F)(F)C1CCNCC1,FC(F)(F)C1[CH]CNCC1 + [H],423
fluoro,FC1CCNCC1,FC1[CH]CNCC1 + [H],425

**Proton affinity**

substituent,molecule,product,proton affinity (kJ/mol)
chloro,FC(F)(F)N1CCC(Cl)CC1,FC(F)(F)[NH+]1CCC(Cl)CC1,855
methylthio,CSC1CCN(C(F)(F)F)CC1,CSC1CC[NH+](C(F)(F)F)CC1,871
phenyl,FC(F)(F)N1CCC(c2ccccc2)CC1,FC(F)(F)[NH+]1CCC(c2ccccc2)CC1,872
methoxy,COC1CCN(C(F)(F)F)CC1,COC1CC[NH+](C(F)(F)F)CC1,879
cyclopropyl,FC(F)(F)N1CCC(C2CC2)CC1,FC(F)(F)[NH+]1CCC(C2CC2)CC1,882